**Computed binding of pairs of molecules (gas phase, best geometry found, against the relaxed molecules far apart, ±0.004 eV)**

pair: binding energy (eV), closest contact
C=CCCCl with COC=O: 0.177, H···O 2.38 Å
O=CC(=O)O with O=c1cc[nH]c(=O)[nH]1: 0.603, H···O 1.64 Å